Bond dissociation enthalpies (computed, gas phase, 298.15 K, some bonds left out, ±2 kJ/mol):

**CC(=O)C=C(O)CCF**

bond: radicals formed; bond dissociation enthalpy (kJ/mol)
- C-C: [CH3] + O=[C]C=C(O)CCF; 373.3
- C-C: C[C]=O + [CH]=C(O)CCF; 457.4
- C-O: CC(=O)C=[C]CCF + [OH]; 503.8
- C-C: [CH2]C(O)=CC(C)=O + [CH2]F; 336.2
- C-F: [CH2]CC(O)=CC(C)=O + [F]; 472.8
- C-H: [CH2]C(=O)C=C(O)CCF + [H]; 403.6
- C-H: CC(=O)[C]=C(O)CCF + [H]; 487.1
- O-H: CC(=O)C=C([O])CCF + [H]; 400.8
- C-H: CC(=O)C=C(O)[CH]CF + [H]; 372.8
- C-H: CC(=O)C=C(O)C[CH]F + [H]; 419.3

**CC(=O)C=C(O)CCN**

- C-C: [CH3] + NCCC(O)=C[C]=O; 364.4
- C-C: C[C]=O + [CH]=C(O)CCN; 451.9
- C-O: CC(=O)C=[C]CCN + [OH]; 500.2
- C-C: [CH2]C(O)=CC(C)=O + [CH2]N; 299.3
- C-N: [CH2]CC(O)=CC(C)=O + [NH2]; 361.8
- C-H: [CH2]C(=O)C=C(O)CCN + [H]; 401.6
- C-H: CC(=O)[C]=C(O)CCN + [H]; 485.9
- O-H: CC(=O)C=C([O])CCN + [H]; 396.7
- C-H: CC(=O)C=C(O)[CH]CN + [H]; 376.0
- C-H: CC(=O)C=C(O)C[CH]N + [H]; 385.3
- N-H: CC(=O)C=C(O)CC[NH] + [H]; 421.3

**CC(=O)C=C(O)CS(C)=O**

- C-C: [CH3] + CS(=O)CC(O)=C[C]=O; 372.7
- C-C: C[C]=O + [CH]=C(O)CS(C)=O; 447.7
- C-O: CC(=O)C=[C]CS(C)=O + [OH]; 502.2
- C-S: [CH2]C(O)=CC(C)=O + C[S]=O; 177.6
- C-S: CC(=O)C=C(O)C[S]=O + [CH3]; 232.6
- C-H: [CH2]C(=O)C=C(O)CS(C)=O + [H]; 401.6
- C-H: CC(=O)[C]=C(O)CS(C)=O + [H]; 487.7
- O-H: CC(=O)C=C([O])CS(C)=O + [H]; 405.2
- C-H: CC(=O)C=C(O)[CH]S(C)=O + [H]; 376.6
- C-H: [CH2]S(=O)CC(O)=CC(C)=O + [H]; 426.4

**CC(=O)C=C(O)Cc1ccccc1**

- C-C: [CH3] + O=[C]C=C(O)Cc1ccccc1; 372.4
- C-C: C[C]=O + [CH]=C(O)Cc1ccccc1; 458.2
- C-O: CC(=O)C=[C]Cc1ccccc1 + [OH]; 501.4
- C-C: [CH2]C(O)=CC(C)=O + [c]1ccccc1; 384.4
- C-H: [CH2]C(=O)C=C(O)Cc1ccccc1 + [H]; 401.5
- C-H: CC(=O)[C]=C(O)Cc1ccccc1 + [H]; 487.9
- O-H: CC(=O)C=C([O])Cc1ccccc1 + [H]; 399.6
- C-H: CC(=O)C=C(O)[CH]c1ccccc1 + [H]; 354.1
- C-H: CC(=O)C=C(O)Cc1[c]cccc1 + [H]; 472.2
- C-H: CC(=O)C=C(O)Cc1c[c]ccc1 + [H]; 471.5
- C-H: CC(=O)C=C(O)Cc1cc[c]cc1 + [H]; 472.5

**CC(=O)CC=C(C)O**

- C-C: [CH3] + CC(O)=CC[C]=O; 362.9
- C-C: C[C]=O + [CH2]C=C(C)O; 295.4
- C-C: [CH2]C(C)=O + [CH]=C(C)O; 418.1
- C-C: CC(=O)CC=[C]O + [CH3]; 433.2
- C-O: C[C]=CCC(C)=O + [OH]; 472.6
- C-H: [CH2]C(=O)CC=C(C)O + [H]; 402.6
- C-H: CC(=O)[CH]C=C(C)O + [H]; 305.0
- C-H: CC(=O)C[C]=C(C)O + [H]; 468.3
- C-H: [CH2]C(O)=CCC(C)=O + [H]; 384.8
- O-H: CC(=O)CC=C(C)[O] + [H]; 354.4

**CC(=O)CC=C(O)CCN**

- C-C: [CH3] + NCCC(O)=CC[C]=O; 353.4
- C-C: C[C]=O + [CH2]C=C(O)CCN; 286.8
- C-C: [CH2]C(C)=O + [CH]=C(O)CCN; 418.6
- C-O: CC(=O)CC=[C]CCN + [OH]; 476.2
- C-C: CC(=O)CC=[C]O + [CH2]CN; 438.1
- C-C: [CH2]C(O)=CCC(C)=O + [CH2]N; 309.0
- C-N: [CH2]CC(O)=CCC(C)=O + [NH2]; 366.7
- C-H: [CH2]C(=O)CC=C(O)CCN + [H]; 401.1
- C-H: CC(=O)[CH]C=C(O)CCN + [H]; 309.1
- C-H: CC(=O)C[C]=C(O)CCN + [H]; 473.5
- O-H: CC(=O)CC=C([O])CCN + [H]; 356.9
- C-H: CC(=O)CC=C(O)[CH]CN + [H]; 361.9
- C-H: CC(=O)CC=C(O)C[CH]N + [H]; 392.7
- N-H: CC(=O)CC=C(O)CC[NH] + [H]; 421.8